**Enthalpies of homolysis of CC(C)(C)C1CC(O)CN1, computed (gas phase, 298.15 K, ±2 kJ/mol)**

{"bond": "C-C", "radicals_formed": "C[C](C)C + OC1C[CH]NC1", "enthalpy_of_homolysis_kj_per_mol": 332.8}
{"bond": "C-C", "radicals_formed": "[CH3] + C[C](C)C1CC(O)CN1", "enthalpy_of_homolysis_kj_per_mol": 365.2}
{"bond": "C-H", "radicals_formed": "CC(C)(C)[C]1CC(O)CN1 + [H]", "enthalpy_of_homolysis_kj_per_mol": 379.6}
{"bond": "C-H", "radicals_formed": "CC(C)(C)C1CC(O)[CH]N1 + [H]", "enthalpy_of_homolysis_kj_per_mol": 379.6}
{"bond": "N-H", "radicals_formed": "CC(C)(C)C1CC(O)C[N]1 + [H]", "enthalpy_of_homolysis_kj_per_mol": 391.5}
{"bond": "C-O", "radicals_formed": "CC(C)(C)C1C[CH]CN1 + [OH]", "enthalpy_of_homolysis_kj_per_mol": 400.0}
{"bond": "C-H", "radicals_formed": "CC(C)(C)C1C[C](O)CN1 + [H]", "enthalpy_of_homolysis_kj_per_mol": 405.0}
{"bond": "C-H", "radicals_formed": "CC(C)(C)C1[CH]C(O)CN1 + [H]", "enthalpy_of_homolysis_kj_per_mol": 410.3}
{"bond": "C-H", "radicals_formed": "[CH2]C(C)(C)C1CC(O)CN1 + [H]", "enthalpy_of_homolysis_kj_per_mol": 426.8}
{"bond": "O-H", "radicals_formed": "CC(C)(C)C1CC([O])CN1 + [H]", "enthalpy_of_homolysis_kj_per_mol": 438.7}